Calculated positions (Å) and forces (eV/Å, ±0.009), one bond to hydrogen stretched or pressed. Atoms in the order of the SMILES, hydrogens last

molecule,bond,relaxed length (Å),length (Å),"force on H, away from its neighbour (eV/Å)",energy above the relaxed shape (eV)
C/C(=C/S(C)(=O)=O)c1ccco1,C5–H19,1.08,1.19,-2.70,0.16

C/C(=C/S(C)(=O)=O)c1ccco1

Positions:
C1 2.46 0.04 0.85
C2 1.06 0.34 0.40
C3 0.83 1.50 -0.24
S4 -0.65 2.09 -0.99
C5 -1.05 0.87 -2.20
O6 -0.27 3.29 -1.68
O7 -1.72 2.13 -0.03
C8 0.08 -0.69 0.70
C9 -1.27 -0.72 0.92
C10 -1.60 -2.06 1.25
C11 -0.44 -2.76 1.21
O12 0.60 -1.94 0.89
H13 3.13 0.87 0.63
H14 2.84 -0.86 0.36
H15 2.48 -0.15 1.92
H16 1.63 2.21 -0.39
H17 -0.25 0.83 -2.93
H18 -1.98 1.22 -2.66
H19 -1.22 -0.18 -1.67
H20 -1.93 0.13 0.87
H21 -2.57 -2.46 1.48
H22 -0.18 -3.79 1.38

Forces:
C1 0.02 0.02 -0.01
C2 -0.01 0.00 -0.01
C3 0.01 0.02 -0.02
S4 -0.03 -0.14 0.07
C5 -0.32 -2.15 1.10
O6 0.00 0.02 -0.03
O7 0.01 0.02 0.00
C8 0.00 -0.02 0.03
C9 0.00 0.00 0.00
C10 -0.07 0.00 0.01
C11 0.05 0.00 -0.01
O12 0.00 -0.02 0.00
H13 -0.01 -0.01 0.00
H14 -0.01 0.00 0.00
H15 0.00 -0.01 0.01
H16 0.00 -0.01 0.01
H17 0.01 -0.07 0.01
H18 -0.05 -0.07 0.02
H19 0.37 2.39 -1.20
H20 -0.01 0.01 0.00
H21 0.03 0.01 0.00
H22 0.00 0.00 0.00